Computed vibrations (isolated molecules, harmonic)

CCC[C@H]1CCO[C@H](S(=O)(=O)[C@H]2[C@@H](C)CC[C@@H](B(O)O)CN2C)C1, C16H32BNO5S:

Harmonic vibrations (cm^-1): 24, 28, 30, 34, 48, 69, 72, 99, 105, 113, 135, 144, 170, 186, 201, 208, 214, 232, 233, 238, 255, 264, 272, 294, 315, 322, 338, 339, 344, 368, 385, 392, 420, 448, 468, 484, 504, 523, 532, 536, 550, 575, 600, 628, 646, 666, 731, 742, 789, 794, 803, 830, 861, 865, 874, 884, 892, 908, 927, 930, 942, 975, 981, 1015, 1017, 1033, 1036, 1047, 1059, 1059, 1064, 1086, 1101, 1102, 1111, 1121, 1132, 1148, 1152, 1163, 1169, 1174, 1181, 1215, 1222, 1239, 1246, 1259, 1272, 1276, 1280, 1295, 1301, 1306, 1327, 1338, 1348, 1351, 1355, 1369, 1369, 1378, 1383, 1385, 1387, 1393, 1396, 1398, 1402, 1407, 1421, 1423, 1426, 1428, 1431, 1468, 1477, 1480, 1488, 1492, 1492, 1495, 1497, 1505, 1509, 1515, 1517, 1518, 1521, 1526, 2984, 2994, 3004, 3007, 3019, 3020, 3029, 3032, 3033, 3035, 3040, 3042, 3046, 3048, 3054, 3055, 3058, 3066, 3066, 3072, 3074, 3093, 3102, 3107, 3109, 3115, 3116, 3116, 3131, 3159, 3852, 3883
Zero-point energy: 1291.0 kJ/mol
Entropy at 298.15 K (vibrations below 60 cm^-1 counted as 60): 714.0 J/(mol K)
Rotational constants (GHz): 0.538, 0.097, 0.093

CCC[C@H]1CCO[C@H](S(=O)(=O)[C@@H]2[C@H](C)CC[C@@H](B(O)O)CN2C)C1, C16H32BNO5S:

Harmonic vibrations (cm^-1): 22, 29, 35, 51, 62, 64, 88, 94, 106, 116, 133, 143, 160, 180, 193, 210, 220, 224, 238, 241, 252, 255, 271, 297, 300, 308, 315, 352, 360, 381, 393, 413, 417, 434, 458, 483, 499, 527, 533, 553, 558, 579, 606, 618, 659, 664, 716, 754, 772, 783, 795, 829, 858, 877, 881, 899, 909, 921, 936, 939, 954, 988, 1004, 1016, 1032, 1034, 1040, 1052, 1058, 1070, 1079, 1085, 1095, 1098, 1126, 1134, 1143, 1152, 1158, 1167, 1183, 1186, 1196, 1218, 1232, 1238, 1249, 1269, 1270, 1286, 1290, 1301, 1304, 1312, 1324, 1330, 1335, 1336, 1348, 1353, 1358, 1368, 1369, 1375, 1384, 1386, 1400, 1406, 1412, 1414, 1416, 1418, 1423, 1434, 1451, 1465, 1487, 1492, 1492, 1494, 1497, 1498, 1498, 1504, 1508, 1511, 1518, 1519, 1527, 1530, 2972, 2992, 3002, 3008, 3016, 3017, 3027, 3031, 3032, 3034, 3039, 3040, 3045, 3046, 3047, 3051, 3052, 3057, 3069, 3074, 3082, 3086, 3092, 3108, 3110, 3112, 3112, 3116, 3124, 3133, 3865, 3890
Zero-point energy: 1292.2 kJ/mol
Entropy at 298.15 K (vibrations below 60 cm^-1 counted as 60): 712.7 J/(mol K)
Rotational constants (GHz): 0.430, 0.123, 0.115

CCC[C@H]1CCO[C@@H](S(=O)(=O)[C@H]2[C@@H](C)CC[C@H](B(O)O)CN2C)C1, C16H32BNO5S:

Harmonic vibrations (cm^-1): 25, 27, 29, 34, 53, 54, 78, 103, 110, 125, 149, 154, 167, 180, 187, 206, 209, 224, 234, 236, 251, 268, 275, 298, 311, 317, 318, 337, 361, 377, 394, 403, 424, 435, 468, 496, 506, 528, 534, 552, 572, 606, 626, 630, 656, 668, 743, 748, 774, 787, 812, 816, 847, 859, 873, 878, 895, 928, 936, 940, 957, 971, 994, 998, 1014, 1022, 1029, 1037, 1051, 1053, 1068, 1089, 1091, 1116, 1124, 1135, 1143, 1152, 1157, 1162, 1165, 1181, 1190, 1206, 1217, 1236, 1243, 1256, 1263, 1269, 1290, 1293, 1296, 1303, 1330, 1332, 1343, 1351, 1354, 1359, 1369, 1373, 1379, 1385, 1388, 1392, 1392, 1400, 1405, 1410, 1416, 1420, 1422, 1424, 1435, 1464, 1486, 1488, 1493, 1497, 1500, 1501, 1503, 1505, 1510, 1510, 1516, 1526, 1533, 1536, 3002, 3002, 3010, 3011, 3015, 3024, 3030, 3033, 3035, 3036, 3042, 3044, 3045, 3050, 3057, 3058, 3064, 3067, 3074, 3080, 3083, 3085, 3097, 3108, 3114, 3115, 3119, 3129, 3141, 3161, 3852, 3881
Zero-point energy: 1292.6 kJ/mol
Entropy at 298.15 K (vibrations below 60 cm^-1 counted as 60): 712.7 J/(mol K)
Rotational constants (GHz): 0.375, 0.112, 0.098

CS(=O)(=O)c1ccc2nc(C3CC3)[nH]c2c1, C11H12N2O2S:

Harmonic vibrations (cm^-1): 28, 37, 73, 106, 118, 166, 210, 216, 249, 253, 308, 329, 339, 404, 420, 436, 478, 492, 504, 544, 574, 627, 681, 711, 740, 770, 786, 796, 830, 843, 848, 896, 916, 918, 944, 974, 975, 980, 1007, 1065, 1087, 1096, 1116, 1120, 1143, 1177, 1193, 1214, 1227, 1250, 1290, 1310, 1350, 1361, 1375, 1390, 1460, 1462, 1463, 1465, 1488, 1510, 1517, 1588, 1625, 1669, 3060, 3153, 3156, 3166, 3176, 3182, 3201, 3206, 3216, 3247, 3259, 3672
Zero-point energy: 575.6 kJ/mol
Entropy at 298.15 K (vibrations below 60 cm^-1 counted as 60): 495.1 J/(mol K)
Rotational constants (GHz): 1.731, 0.208, 0.197